## Computed reaction enthalpies from bond strengths (gas phase, 298.15 K, bond dissociation enthalpies in kcal/mol, machine-learned potential, ±0.6 kcal/mol)

CC(=O)N1CCC(N(C)C)CC1 + chlorine (ClCl) -> CC(=O)N1CCC(N(C)C)CC1Cl + hydrogen chloride (Cl): ΔH -33.5 kcal/mol
  broken: C-H in CC(=O)N1CCC(N(C)C)CC1 91.9, Cl-Cl in chlorine (ClCl) 57.8
  formed: C-Cl in CC(=O)N1CCC(N(C)C)CC1Cl 80.2, H-Cl in hydrogen chloride (Cl) 103.0

CC(=O)Nc1ccnc([N+](=O)[O-])n1 + hydrogen fluoride (F) -> CC(=O)Nc1ccnc(F)n1 + O=[NH+][O-]: ΔH 0.9 kcal/mol
  broken: C-N in CC(=O)Nc1ccnc([N+](=O)[O-])n1 64.6, F-H in hydrogen fluoride (F) 136.3
  formed: C-F in CC(=O)Nc1ccnc(F)n1 129.6, N-H in O=[NH+][O-] 70.4

CC(=O)C1=CCCS1(=O)=O + hydrogen fluoride (F) -> O=S1(=O)CCC=C1F + acetaldehyde (CC=O): ΔH 26.4 kcal/mol
  broken: C-C in CC(=O)C1=CCCS1(=O)=O 101.8, F-H in hydrogen fluoride (F) 136.3
  formed: C-F in O=S1(=O)CCC=C1F 122.6, C-H in acetaldehyde (CC=O) 89.1